# Computed reaction thermochemistry (gas phase, 298.15 K, machine-learned potential, ±2 kJ/mol)

| reaction | ΔH (kJ/mol) | Gibbs energy of reaction (kJ/mol) |
| --- | --- | --- |
| CC#N + CN=CC(=O)O ⇌ N#CCN=CC(=O)O + C | 18 | 22 |
| CNC(=O)C=NCC#N + O ⇌ N#CCN=CC(=O)O + CN | 47 | 46 |
| C=NCC#N + O=C=O ⇌ N#CCN=CC(=O)O | 29 | 74 |
| N#CC(Cl)N=CC(=O)O + Cl ⇌ N#CCN=CC(=O)O + ClCl | 93 | 91 |
| COC(=O)C=NCC#N + O ⇌ N#CCN=CC(=O)O + CO | 15 | 12 |
| N#CCNCC(=O)O ⇌ N#CCN=CC(=O)O + [H][H] | 112 | 77 |
| NC(=O)CN=CC(=O)O ⇌ N#CCN=CC(=O)O + O | 94 | 47 |
| N#CCNCCF ⇌ N#CCN=CCF + [H][H] | 105 | 66 |
| CC=NCC#N + CF ⇌ N#CCN=CCF + C | -7 | -2 |
| C#N + CCN=CCF ⇌ N#CCN=CCF + C | -19 | -17 |
| NC(=O)CN=CCF ⇌ N#CCN=CCF + O | 94 | 47 |
| N#CCN=CC(F)Cl + Cl ⇌ N#CCN=CCF + ClCl | 123 | 120 |
| N#CC(Cl)N=CCF + Cl ⇌ N#CCN=CCF + ClCl | 107 | 105 |
| N#CCNCCN ⇌ N#CCN=CCN + [H][H] | 95 | 56 |
| C=NCC#N + CCN ⇌ N#CCN=CCN + C | -37 | -31 |
| N#CCN=CC(N)Cl + Cl ⇌ N#CCN=CCN + ClCl | 138 | 134 |
| N#CC(Cl)N=CCN + Cl ⇌ N#CCN=CCN + ClCl | 106 | 102 |
| C#N + CCN=CCN ⇌ N#CCN=CCN + C | -23 | -21 |
| NCC=NCC(N)=O ⇌ N#CCN=CCN + O | 92 | 45 |
| N + O=C(O)CN=CBr ⇌ NC(=O)CN=CBr + O | -18 | -20 |
| CC(N)=O + CN=CBr ⇌ NC(=O)CN=CBr + C | -19 | -3 |
| NC(=O)CNCBr ⇌ NC(=O)CN=CBr + [H][H] | 97 | 59 |
| CCN=CBr + NC=O ⇌ NC(=O)CN=CBr + C | -36 | -27 |
| NC(=O)C(Cl)N=CBr + Cl ⇌ NC(=O)CN=CBr + ClCl | 102 | 98 |
| NC(=O)CN=CCl + Br ⇌ NC(=O)CN=CBr + Cl | -5 | -5 |
| COC(=O)C=NCC(N)=O + O ⇌ NC(=O)CN=CC(=O)O + CO | 19 | 15 |
| CC(N)=O + CN=CC(=O)O ⇌ NC(=O)CN=CC(=O)O + C | -10 | 3 |
| N + O=C(O)C=NCC(=O)O ⇌ NC(=O)CN=CC(=O)O + O | -15 | -16 |
| NC(=O)C(Cl)N=CC(=O)O + Cl ⇌ NC(=O)CN=CC(=O)O + ClCl | 109 | 106 |
| NC(=O)CNCC(=O)O ⇌ NC(=O)CN=CC(=O)O + [H][H] | 105 | 68 |
| C=NCC(N)=O + O=C=O ⇌ NC(=O)CN=CC(=O)O | 30 | 74 |
| CNC(=O)C=NCC(N)=O + O ⇌ NC(=O)CN=CC(=O)O + CN | 44 | 43 |
| NC(=O)CNCCO ⇌ NC(=O)CN=CCO + [H][H] | 87 | 47 |
| NC(=O)C(Cl)N=CCO + Cl ⇌ NC(=O)CN=CCO + ClCl | 110 | 108 |
| N + O=C(O)CN=CCO ⇌ NC(=O)CN=CCO + O | -18 | -18 |
| NC(=O)CN=CC(O)Cl + Cl ⇌ NC(=O)CN=CCO + ClCl | 134 | 131 |
| NC(=O)CN=CC=O + [H][H] ⇌ NC(=O)CN=CCO | -85 | -48 |
| CCN=CCO + NC=O ⇌ NC(=O)CN=CCO + C | -35 | -26 |
| CC=NCC(N)=O + CO ⇌ NC(=O)CN=CCO + C | -24 | -14 |